Conformers of COCC[C@H](F)C(C)=O, computed (gas phase, atoms numbered as in the SMILES, hydrogens last, ±0.004 eV)

{"conformer": "1", "shape": "C1-O2-C3-C4 78°; O2-C3-C4-C5 56°; C3-C4-C5-F6 56°; C4-C5-C7-C8 123°", "delta_e_ev": 0.000}
{"conformer": "2", "shape": "C1-O2-C3-C4 179°; O2-C3-C4-C5 -61°; C3-C4-C5-F6 -63°; C4-C5-C7-C8 122°", "delta_e_ev": 0.034}
{"conformer": "3", "shape": "C1-O2-C3-C4 -176°; O2-C3-C4-C5 62°; C3-C4-C5-F6 -169°; C4-C5-C7-C8 103°", "delta_e_ev": 0.063}
{"conformer": "4", "shape": "C1-O2-C3-C4 161°; O2-C3-C4-C5 -77°; C3-C4-C5-F6 166°; C4-C5-C7-C8 85°", "delta_e_ev": 0.065}
{"conformer": "5", "shape": "C1-O2-C3-C4 -178°; O2-C3-C4-C5 178°; C3-C4-C5-F6 -63°; C4-C5-C7-C8 107°", "delta_e_ev": 0.080}